# Conformers of C#C[C@H]1O[C@H]2CCC[C@H](CN)[C@@H]2S1, computed (isolated molecules, atoms numbered as in the SMILES, hydrogens last, ±0.1 kcal/mol)

conformer: shape | energy above the lowest (kcal/mol)
1: C8-C9-C10-N11 68°; C9-C10-N11-H26 -172°; O4 on C5 equatorial; C10 on C9 axial; S13 on C12 equatorial | 0.00
2: C8-C9-C10-N11 63°; C9-C10-N11-H26 -78°; O4 on C5 equatorial; C10 on C9 axial; S13 on C12 equatorial | 0.46
3: C8-C9-C10-N11 157°; C9-C10-N11-H26 62°; O4 on C5 equatorial; C10 on C9 axial; S13 on C12 equatorial | 0.47
4: C8-C9-C10-N11 -71°; C9-C10-N11-H26 -83°; O4 on C5 equatorial; C10 on C9 axial; S13 on C12 equatorial | 1.43
5: C8-C9-C10-N11 -73°; C9-C10-N11-H26 53°; O4 on C5 equatorial; C10 on C9 axial; S13 on C12 equatorial | 3.35